## Computed proton affinities (gas phase, 298.15 K, ±2 kJ/mol)

### N#Cc1ccc(CO)o1

| ion formed | atom | proton affinity (kJ/mol) |
| --- | --- | --- |
| [NH+]#Cc1ccc(CO)o1 | N | 807 |
| N#Cc1ccc(C[OH2+])o1 | O | 752 |

### N#Cc1ccc(S)o1

| ion formed | atom | proton affinity (kJ/mol) |
| --- | --- | --- |
| [NH+]#Cc1ccc(S)o1 | N | 806 |
| N#Cc1ccc([SH2+])o1 | S | 721 |

### N#Cc1ccc([N+](=O)[O-])o1

| ion formed | atom | proton affinity (kJ/mol) |
| --- | --- | --- |
| [NH+]#Cc1ccc([N+](=O)[O-])o1 | N | 748 |

### NC(=O)c1ccc(C(=O)O)o1

| ion formed | atom | proton affinity (kJ/mol) |
| --- | --- | --- |
| NC(=[OH+])c1ccc(C(=O)O)o1 | O | 865 |
| NC(=O)c1ccc(C(O)=[OH+])o1 | O | 814 |

### NC(=O)c1ccc(C(N)=O)o1

| ion formed | atom | proton affinity (kJ/mol) |
| --- | --- | --- |
| NC(=O)c1ccc(C(N)=[OH+])o1 | O | 868 |

### NC(=O)c1ccc(F)o1

| ion formed | atom | proton affinity (kJ/mol) |
| --- | --- | --- |
| NC(=[OH+])c1ccc(F)o1 | O | 872 |